## Enthalpies of isomers, calculated (isolated molecules, 298.15 K)

### C8H12N2OS (±0.2 kcal/mol)

isomer: ΔH relative to the lowest isomer listed (kcal/mol)
C[S@@](=O)C[C@@H](N)c1ccncc1: 0.0
C[S@@](=O)C[C@H](N)c1ccncc1: 0.7

### C10H12O4S (±0.2 kcal/mol)

CS(=O)(=O)/C=C(\O)COc1ccccc1: 0.0
CS(=O)(=O)/C=C(/O)COc1ccccc1: 5.8

### C5H6N2O4 (±0.5 kcal/mol)

N#CCOC(=O)OCC(N)=O: 0.0
N#C[C@@H](N)C(=O)OCC(=O)O: 1.8
N#CCOC(=O)[C@@H](N)C(=O)O: 1.8
CC#CN[C@@H](C(=O)O)[N+](=O)[O-]: 102.5
C#CCOC(=O)[C@@H](N)[N+](=O)[O-]: 107.2
C#C[C@@H](N)C(=O)OC[N+](=O)[O-]: 109.4

### C5H11NSi (±0.17 kcal/mol)

C=CCN/C=C/[SiH3]: 0.0
C=CCN/C=C\[SiH3]: 1.5

### C8H5F3N4O (±0.7 kcal/mol)

Cc1nc(OC(F)(F)F)cc2nnncc12: 0.0
COCn1nc(C(F)(F)F)c(C#N)c1C#N: 4.3

### C4H4F3NO3 (±0.2 kcal/mol)

NC(=O)[C@@H]1O[C@H]1OC(F)(F)F: 0.0
NC(=O)[C@@H]1O[C@@H]1OC(F)(F)F: 0.4

### C8H11NO2 (±0.2 kcal/mol)

C=CO[C@@H](/C=C/CC#N)CO: 0.0
C=CO[C@@H](/C=C\CC#N)CO: 2.6

### C10H17FN2O3S (±0.3 kcal/mol)

NN[C@@H]1CCS[C@@]2(F)OCC[C@H](C(=O)O)C[C@@H]12: 0.0
NN[C@@H]1CCS[C@@]2(F)OCC[C@@H](C(=O)O)C[C@H]12: 2.1
NN[C@@H]1CCS[C@]2(F)OCC[C@@H](C(=O)O)C[C@@H]12: 2.4
NN[C@@H]1CCS[C@@]2(F)OCC[C@H](C(=O)O)C[C@H]12: 2.9